Calculated enthalpies of isomers of C16H27N5 (gas phase, 298.15 K, from a machine-learned potential, ±0.013 eV):

| isomer | relative enthalpy (eV) |
| --- | --- |
| CNc1cc(CCC[C@@H]2CN[C@@H]3C[C@@H]3N[C@@H]2NC)ccn1 | 0.000 |
| CNc1cc(CCC[C@@H]2CN[C@@H]3C[C@@H]3N[C@H]2NC)ccn1 | 0.038 |
| CNc1cc(CCC[C@@H]2CN[C@H]3C[C@@H]3N[C@@H]2NC)ccn1 | 0.619 |
| CNc1cc(CCC[C@@H]2CN[C@@H]3C[C@H]3N[C@@H]2NC)ccn1 | 0.743 |